## Calculated geometry and vibrations (isolated molecules, Å, at the energy minimum)

### CN(/C=C\[S@](C)=O)CC(N)=O, C6H12N2O2S

23
C6H12N2O2S
H 0.373 1.809 -0.633
C -2.096 1.160 1.392
H 2.814 -2.261 0.740
S 2.023 -0.393 -0.497
C -0.314 1.338 -1.339
H -1.424 -1.728 -0.458
H 3.323 -2.328 -0.984
C -2.295 0.638 -0.032
C 3.192 -1.695 -0.109
H -0.042 0.721 1.413
O 1.790 0.358 0.778
H -0.732 1.411 2.843
H -1.001 2.092 -1.719
C 0.634 -1.459 -0.700
H 0.809 -2.523 -0.649
O -3.055 1.614 1.991
H -2.951 -0.230 0.046
H 4.128 -1.205 0.146
N -1.101 0.271 -0.753
H 0.258 0.937 -2.174
N -0.857 1.063 1.910
C -0.638 -1.001 -0.636
H -2.837 1.411 -0.575

Vibrational wavenumbers, cm⁻¹: 49, 70, 85, 109, 143, 185, 225, 231, 258, 277, 294, 348, 354, 419, 467, 498, 528, 546, 574, 657, 678, 715, 736, 773, 861, 889, 951, 954, 986, 997, 1057, 1095, 1107, 1158, 1180, 1256, 1297, 1332, 1360, 1396, 1398, 1442, 1458, 1461, 1472, 1474, 1497, 1529, 1642, 1661, 1759, 3028, 3046, 3060, 3102, 3117, 3131, 3143, 3154, 3164, 3207, 3472, 3680
Zero-point energy: 491.6 kJ/mol
Entropy at 298.15 K (vibrations below 60 cm^-1 counted as 60): 461.8 J/(mol K)
Rotational constants (GHz): 1.974, 0.551, 0.502

### CN(/C=C/[S@](C)=O)CC1CC1, C8H15NOS

26
C8H15NOS
H -1.336 1.465 1.561
C 0.998 1.942 0.346
H 1.340 -0.529 -4.281
H 1.092 1.197 -2.504
C -0.134 -0.635 -2.614
H -1.189 -0.905 3.900
H 0.843 2.260 1.376
O -2.064 -2.054 1.544
C -0.134 -0.141 0.753
C 1.063 0.163 -2.184
H 2.711 0.233 -0.814
H -0.150 -1.216 0.609
C -1.177 0.408 1.402
N 0.973 0.501 0.277
H 1.725 -1.781 -3.017
C 1.201 -0.869 -3.267
C 1.677 -0.115 -0.837
H -2.316 0.489 4.000
C -2.196 -0.549 3.693
H -0.898 -0.134 -3.188
H -0.502 -1.389 -1.933
H 1.971 2.299 0.016
H 1.690 -1.192 -0.663
H 0.222 2.402 -0.277
H -2.939 -1.175 4.182
S -2.470 -0.675 1.919

Vibrational wavenumbers, cm⁻¹: 39, 44, 59, 106, 124, 152, 212, 230, 240, 267, 289, 315, 356, 386, 416, 460, 516, 572, 692, 730, 775, 804, 814, 847, 890, 920, 946, 963, 970, 995, 1018, 1052, 1083, 1100, 1101, 1138, 1149, 1164, 1191, 1202, 1224, 1274, 1302, 1324, 1350, 1366, 1416, 1437, 1452, 1457, 1467, 1476, 1486, 1494, 1520, 1522, 1670, 2991, 3036, 3039, 3079, 3086, 3129, 3143, 3147, 3147, 3155, 3159, 3166, 3204, 3230, 3242
Zero-point energy: 583.3 kJ/mol
Entropy at 298.15 K (vibrations below 60 cm^-1 counted as 60): 473.3 J/(mol K)
Rotational constants (GHz): 1.733, 0.470, 0.401

### CN(/C=C\[S@](C)=O)CC1CC1, C8H15NOS

26
C8H15NOS
H 1.302 1.433 -0.103
H 0.923 -1.879 1.460
H -0.592 1.594 -2.102
H 1.633 -1.424 -1.915
H -1.786 1.694 3.204
C 1.034 -0.562 -1.612
H -1.076 -0.456 -4.382
H 0.686 1.951 2.080
C 0.475 0.947 1.737
C -0.428 0.021 -3.664
H -0.572 -1.893 0.506
C -1.077 1.168 3.840
H -0.309 1.841 4.217
C -0.305 -0.593 -2.300
H -2.133 0.671 -2.388
H -0.899 -1.480 -2.117
O 0.757 -0.710 3.805
H -1.590 0.688 4.669
S -0.275 -0.134 2.901
H 0.458 0.476 -4.084
H 1.573 0.337 -1.917
H 0.906 -2.631 -0.140
C 0.892 0.621 0.488
C -1.058 0.692 -2.473
N 0.946 -0.567 -0.162
C 0.515 -1.805 0.453

Vibrational wavenumbers, cm⁻¹: 29, 40, 60, 71, 116, 156, 229, 235, 247, 273, 303, 326, 338, 364, 462, 471, 524, 674, 692, 717, 750, 779, 812, 848, 883, 919, 952, 961, 964, 984, 1018, 1051, 1079, 1089, 1098, 1137, 1149, 1153, 1201, 1216, 1226, 1283, 1299, 1330, 1367, 1406, 1428, 1451, 1457, 1468, 1475, 1475, 1488, 1507, 1519, 1522, 1659, 3019, 3033, 3043, 3083, 3093, 3122, 3142, 3145, 3147, 3149, 3160, 3164, 3176, 3230, 3242
Zero-point energy: 584.2 kJ/mol
Entropy at 298.15 K (vibrations below 60 cm^-1 counted as 60): 474.2 J/(mol K)
Rotational constants (GHz): 2.173, 0.433, 0.399

### CN(/C=C\[S@](C)=O)CCC#N, C7H12N2OS

23
C7H12N2OS
N -0.974 -0.845 0.288
H 3.771 0.578 -0.319
H -0.844 1.211 0.644
S 1.616 1.259 0.448
H 3.737 2.255 0.299
H 3.736 0.893 1.450
C 0.277 -1.175 0.685
C -1.158 0.911 -1.465
H -1.444 1.953 -1.607
H -1.599 -2.823 0.494
C -2.034 -1.839 0.349
H -2.600 -1.848 -0.580
H 2.275 -0.960 1.220
N -2.564 -0.609 -3.068
H -2.440 0.601 0.238
H -2.713 -1.628 1.178
C 1.417 -0.448 0.807
C 3.408 1.234 0.469
C -1.380 0.514 -0.001
C -1.937 0.076 -2.379
H -0.103 0.822 -1.718
H 0.360 -2.220 0.960
O 1.192 2.090 1.608

Vibrational wavenumbers, cm⁻¹: 32, 50, 60, 87, 99, 139, 160, 185, 231, 270, 272, 333, 355, 364, 396, 438, 523, 587, 652, 683, 716, 723, 816, 849, 953, 956, 966, 988, 1022, 1061, 1088, 1108, 1157, 1200, 1225, 1255, 1325, 1333, 1372, 1405, 1408, 1444, 1458, 1471, 1473, 1475, 1498, 1518, 1534, 1665, 2296, 3026, 3045, 3050, 3071, 3102, 3108, 3125, 3150, 3151, 3163, 3165, 3189
Zero-point energy: 490.6 kJ/mol
Entropy at 298.15 K (vibrations below 60 cm^-1 counted as 60): 479.8 J/(mol K)
Rotational constants (GHz): 1.649, 0.549, 0.485

### CN(/C=C/[S@](C)=O)CCN, C6H14N2OS

24
C6H14N2OS
H 3.182 0.556 2.218
H -0.596 -2.479 -1.263
H -1.863 -0.745 1.485
N -0.419 -0.846 0.001
C -1.808 -0.950 0.414
C 1.512 0.610 -0.057
C 0.309 0.223 0.414
C 3.602 1.255 1.498
C 0.087 -1.656 -1.079
H -2.130 -1.977 0.248
H 1.069 -2.055 -0.814
H 4.175 2.033 1.996
H -0.125 0.812 1.215
O 1.316 2.529 1.714
H -3.462 0.214 -2.224
H 0.197 -1.086 -2.008
H -1.856 0.049 -2.162
H -3.754 -0.169 0.043
S 2.234 2.055 0.646
H 4.223 0.737 0.767
H -2.466 1.028 -0.082
N -2.720 -0.290 -1.759
C -2.741 -0.005 -0.325
H 2.035 0.157 -0.887

Vibrational wavenumbers, cm⁻¹: 28, 45, 93, 107, 119, 150, 190, 233, 242, 252, 284, 312, 340, 377, 438, 464, 515, 549, 691, 720, 782, 847, 872, 888, 936, 947, 969, 995, 1088, 1096, 1102, 1137, 1152, 1181, 1199, 1248, 1306, 1324, 1350, 1362, 1396, 1424, 1436, 1452, 1462, 1467, 1484, 1490, 1508, 1528, 1662, 1672, 2992, 2995, 3038, 3045, 3055, 3079, 3108, 3146, 3152, 3154, 3161, 3204, 3507, 3590
Zero-point energy: 539.1 kJ/mol
Entropy at 298.15 K (vibrations below 60 cm^-1 counted as 60): 466.2 J/(mol K)
Rotational constants (GHz): 2.302, 0.505, 0.465

### CN(/C=C\[S@](C)=O)COc1ccccc1, C11H15NO2S

30
C11H15NO2S
S 1.384 -2.282 -1.065
C -2.379 -0.230 0.755
N -1.406 -1.215 0.389
H 3.614 -2.011 -0.290
C -0.179 3.539 1.106
H -0.197 0.733 -1.557
C -0.163 -1.132 0.943
H -2.701 -1.903 -1.070
H 1.763 2.201 -1.332
H 1.784 4.005 0.372
H -2.158 2.840 1.611
C -1.289 1.710 0.016
H -1.315 -2.960 -0.752
C -1.289 2.711 0.981
C -1.636 -1.926 -0.856
H -2.181 0.089 1.780
H 3.463 -3.263 -1.552
C -0.198 1.526 -0.823
C 1.029 -1.622 0.532
H -0.159 -0.578 1.875
O 1.572 -1.145 -2.010
H 1.884 -1.408 1.159
C 0.909 2.356 -0.688
C 3.029 -2.859 -0.642
H 2.955 -3.631 0.122
H -1.103 -1.473 -1.695
H -3.375 -0.657 0.677
O -2.404 0.898 -0.110
H -0.176 4.323 1.850
C 0.922 3.362 0.273

Vibrational wavenumbers, cm⁻¹: 24, 38, 50, 64, 77, 126, 146, 173, 234, 249, 257, 272, 278, 330, 361, 403, 422, 451, 497, 518, 549, 601, 625, 669, 689, 709, 715, 755, 786, 806, 849, 882, 929, 952, 962, 985, 986, 1004, 1011, 1027, 1041, 1082, 1086, 1093, 1096, 1151, 1170, 1182, 1218, 1226, 1296, 1311, 1318, 1332, 1344, 1405, 1423, 1438, 1457, 1470, 1475, 1485, 1493, 1503, 1524, 1529, 1637, 1641, 1659, 3028, 3043, 3049, 3108, 3130, 3144, 3149, 3156, 3161, 3181, 3183, 3191, 3199, 3206, 3214
Zero-point energy: 644.1 kJ/mol
Entropy at 298.15 K (vibrations below 60 cm^-1 counted as 60): 520.6 J/(mol K)
Rotational constants (GHz): 0.839, 0.385, 0.305